**Calculated geometry and vibrations of O=C(OCCCl)OCCCO, C6H11ClO4 (gas phase, Å, at the energy minimum)**

Frequencies (harmonic, cm-1): 27, 44, 66, 77, 102, 112, 160, 206, 246, 288, 328, 359, 381, 444, 489, 557, 719, 792, 802, 809, 833, 905, 920, 968, 999, 1060, 1077, 1090, 1120, 1144, 1156, 1233, 1248, 1257, 1289, 1303, 1314, 1337, 1382, 1401, 1417, 1439, 1452, 1471, 1498, 1505, 1516, 1526, 1807, 2993, 3046, 3065, 3096, 3100, 3104, 3106, 3125, 3158, 3180, 3830
Zero-point energy: 4.865 eV
Entropy at 298.15 K (vibrations below 60 cm^-1 counted as 60): 470.5 J/(mol K)
Rotational constants (GHz): 3.028, 0.303, 0.285

22
O=C(OCCCl)OCCCO C6H11ClO4
C -2.25 2.09 2.08
C -0.80 0.11 0.29
O 0.41 -0.19 -0.15
H -2.36 2.89 0.09
C 0.74 -1.60 -0.08
H 0.04 -2.15 -0.71
O -0.97 1.43 0.15
H 1.59 -1.70 -2.64
H 3.33 -1.67 -2.36
H 0.62 -1.93 0.95
H -1.45 2.75 2.41
H -2.18 1.13 2.58
H 1.69 0.49 -1.67
O 2.46 0.11 -2.12
C -2.25 1.93 0.58
O -1.61 -0.66 0.74
H -3.03 1.25 0.26
C 2.38 -1.29 -2.00
H 2.40 -2.83 -0.50
C 2.17 -1.76 -0.56
H 2.85 -1.23 0.09
Cl -3.80 2.83 2.56